## Geometry and vibrations of CC(C)(CS(N)(=O)=O)c1nc[nH]n1, C6H12N4O2S, computed (isolated molecules, Å, at the energy minimum)

Vibrational wavenumbers, cm⁻¹: 60, 94, 108, 134, 190, 218, 224, 257, 262, 296, 310, 347, 356, 389, 466, 485, 494, 508, 564, 587, 608, 677, 687, 782, 791, 854, 873, 897, 928, 960, 979, 998, 1000, 1039, 1108, 1123, 1145, 1181, 1186, 1196, 1227, 1272, 1303, 1314, 1360, 1406, 1414, 1425, 1447, 1484, 1490, 1495, 1496, 1506, 1525, 1561, 1593, 3040, 3045, 3056, 3115, 3118, 3120, 3138, 3149, 3274, 3440, 3629, 3678
Zero-point energy: 529.2 kJ/mol
Entropy at 298.15 K (vibrations below 60 cm^-1 counted as 60): 459.2 J/(mol K)
Rotational constants (GHz): 1.055, 0.659, 0.532

25
CC(C)(CS(N)(=O)=O)c1nc[nH]n1 C6H12N4O2S
C 0.7570 -0.8847 2.0567
C 0.6009 -0.3412 0.6347
C 1.7412 -0.8845 -0.2282
C 0.6794 1.2012 0.7383
S -0.0702 2.2230 -0.5261
N 0.3771 1.6723 -1.9891
O -1.4817 2.0328 -0.4350
O 0.5176 3.5147 -0.3753
C -0.7212 -0.7765 0.0668
N -0.9522 -0.8785 -1.2774
C -2.2304 -1.1899 -1.3368
N -2.7309 -1.2858 -0.1002
N -1.7767 -1.0277 0.8188
H 0.7841 -1.9735 2.0457
H 1.6895 -0.5195 2.4879
H -0.0710 -0.5703 2.6876
H 1.6940 -0.5254 -1.2522
H 1.7004 -1.9726 -0.2573
H 2.6974 -0.5884 0.2038
H 0.1626 1.5418 1.6370
H 1.7207 1.5161 0.8045
H 1.3493 1.8368 -2.2009
H 0.0412 0.7290 -2.1676
H -2.8114 -1.3490 -2.2279
H -3.6667 -1.5001 0.1920